Calculated positions (Å), relaxed molecules. Atoms in no particular order

atom x y z
O1 -0.956 -0.380 -1.221
H2 -1.690 -0.554 1.777
H3 -1.500 -2.262 1.343
C4 0.963 -0.503 2.040
H5 -1.117 1.517 -2.040
H6 0.775 0.542 2.292
H7 -2.808 -0.866 -3.012
H8 2.034 -0.688 2.080
H9 -0.545 1.034 0.231
H10 -0.324 -1.120 3.801
H11 0.445 -2.444 2.910
C12 1.209 0.665 -0.914
H13 1.031 2.693 -0.330
O14 2.744 2.457 -1.370
H15 1.802 -0.074 -1.441
C16 0.020 -1.445 2.822
C17 -0.050 0.189 -0.265
H18 -2.841 0.887 -3.642
C19 0.204 -0.893 0.754
C20 -1.502 0.506 -2.095
C21 -2.441 0.149 -2.966
H22 0.679 -1.744 0.262
H23 3.231 1.758 -1.813
C24 1.607 1.935 -0.843
C25 -0.970 -1.362 1.639

Bonds of each atom but hydrogen, with their lengths:
O1: C17 1.435, C20 1.359
C4: H6 1.091, H8 1.088, C16 1.545, C19 1.543
C12: H15 1.084, C17 1.494, C24 1.333
O14: H23 0.960, C24 1.358
C16: C4 1.545, H10 1.087, H11 1.089, C25 1.545
C17: O1 1.435, H9 1.098, C12 1.494, C19 1.508
C19: C4 1.543, C17 1.508, H22 1.092, C25 1.543
C20: O1 1.359, H5 1.083, C21 1.330
C21: H7 1.080, H18 1.078, C20 1.330
C24: C12 1.333, H13 1.081, O14 1.358
C25: H2 1.091, H3 1.086, C16 1.545, C19 1.543

Double bonds: C12=C24, C20=C21

C17 [C@H]: H9, C12, C19 anticlockwise seen from O1
C12=C24 E: C17 and O14 on opposite sides

SMILES: C=CO[C@H](/C=C/O)C1CCC1

Atoms in the order of the SMILES: C21, C20, O1, C17, C12, C24, O14, C19, C4, C16, C25

---

atom x y z
H1 1.729 -2.416 0.866
C2 -0.154 1.898 -0.058
F3 -0.128 2.669 -2.286
C4 0.653 2.281 -1.272
H5 0.400 -1.335 2.526
H6 -0.677 2.788 0.281
N7 0.292 -0.959 0.475
H8 0.549 1.548 0.696
C9 -1.186 0.822 -0.359
F10 1.406 1.269 -1.725
H11 -1.568 -1.259 -0.535
C12 0.981 -2.182 0.109
C13 -0.689 -0.601 -0.532
H14 0.297 -3.040 0.025
H15 -1.109 -1.898 1.773
H16 -0.842 -0.171 2.055
H17 1.487 -2.046 -0.844
C18 -0.350 -1.103 1.773
F19 1.480 3.293 -0.994
O20 -2.356 1.103 -0.460
H21 -0.214 -0.660 -1.514

Bonds of each atom but hydrogen, with their lengths:
C2: C4 1.507, H6 1.087, H8 1.089, C9 1.521
F3: C4 1.337
C4: C2 1.507, F3 1.337, F10 1.340, F19 1.336
N7: C12 1.451, C13 1.451, C18 1.455
C9: C2 1.521, C13 1.517, O20 1.208
F10: C4 1.340
C12: H1 1.090, N7 1.451, H14 1.100, H17 1.088
C13: N7 1.451, C9 1.517, H11 1.098, H21 1.092
C18: H5 1.088, N7 1.455, H15 1.099, H16 1.091
F19: C4 1.336
O20: C9 1.208

Double bond: C9=O20

SMILES: CN(C)CC(=O)CC(F)(F)F

Atoms in the order of the SMILES: C18, N7, C12, C13, C9, O20, C2, C4, F10, F3, F19